Conformers (calculated, gas phase, atoms numbered as in the SMILES, hydrogens last, from a machine-learned potential, ±0.1 kcal/mol)

CC#CC(=O)C(=O)c1ccc(OC)cc1

conformer	shape	energy above the lowest (kcal/mol)
1	C3-C4-C6-O7 40°; C4-C6-C8-C9 6°; C10-C11-O12-C13 0°	0.00
2	C3-C4-C6-O7 40°; C4-C6-C8-C9 7°; C10-C11-O12-C13 180°	0.17
3	C3-C4-C6-O7 -39°; C4-C6-C8-C9 175°; C10-C11-O12-C13 0°	0.17
4	C3-C4-C6-O7 -36°; C4-C6-C8-C9 169°; C10-C11-O12-C13 0°	0.20

CC#CC(=O)C(=O)c1ccccc1

conformer	shape	energy above the lowest (kcal/mol)
1	C3-C4-C6-O7 39°; C4-C6-C8-C9 -172°	0.00
2	C3-C4-C6-O7 -40°; C4-C6-C8-C9 -11°	0.00